**Bond dissociation enthalpies (computed, gas phase, 298.15 K, ±2 kJ/mol)**

O=[N+]([O-])C1CC(S)CO1

| bond | radicals formed | bond dissociation enthalpy (kJ/mol) |
| --- | --- | --- |
| C-H | O=[N+]([O-])C1[CH]C(S)CO1 + hydrogen atom, [H] | 409 |
| C-H | O=[N+]([O-])C1CC(S)[CH]O1 + hydrogen atom, [H] | 398 |
| C-H | O=[N+]([O-])C1C[C](S)CO1 + hydrogen atom, [H] | 389 |
| C-H | O=[N+]([O-])[C]1CC(S)CO1 + hydrogen atom, [H] | 388 |
| S-H | O=[N+]([O-])C1CC([S])CO1 + hydrogen atom, [H] | 366 |
| C-S | O=[N+]([O-])C1C[CH]CO1 + sulfanyl radical, [SH] | 301 |
| C-N | O=[N+][O-] + SC1C[CH]OC1 | 246 |

O=C(NCCO)OCO

| bond | radicals formed | bond dissociation enthalpy (kJ/mol) |
| --- | --- | --- |
| N-H | O=C([N]CCO)OCO + hydrogen atom, [H] | 454 |
| O-H | [O]COC(=O)NCCO + hydrogen atom, [H] | 451 |
| O-H | [O]CCNC(=O)OCO + hydrogen atom, [H] | 442 |
| C-N | O=[C]OCO + [NH]CCO | 431 |
| C-O | [CH2]OC(=O)NCCO + hydroxyl radical, [OH] | 424 |
| C-O | O=[C]NCCO + [O]CO | 416 |
| C-N | [NH]C(=O)OCO + [CH2]CO | 414 |
| C-H | O=C(NCCO)O[CH]O + hydrogen atom, [H] | 410 |
| C-H | O=C(NC[CH]O)OCO + hydrogen atom, [H] | 402 |
| C-O | [CH2]CNC(=O)OCO + hydroxyl radical, [OH] | 401 |
| C-O | [O]C(=O)NCCO + [CH2]O | 392 |
| C-H | O=C(N[CH]CO)OCO + hydrogen atom, [H] | 391 |
| C-C | [CH2]NC(=O)OCO + [CH2]O | 343 |